Enthalpies of isomers (computed, isolated molecules, 298.15 K):

**C5H4BN7O3 (±3 kJ/mol)**

isomer: ΔH relative to the lowest isomer listed (kJ/mol)
- O=C(c1ncnnc1B(O)O)n1cnnn1: 0.0
- O/N=C\c1nnc2nnnc(B(O)O)c2n1: 215.7

**C6H9NO5 (±0.9 kJ/mol)**

- O=C(O)CC/C(CC(=O)O)=N/O: 3.9
- O=C(O)CC/C(CC(=O)O)=N\O: 0.0